Effects of one substituent, calculated (gas phase, 298.15 K, from a machine-learned potential, ±2 kJ/mol):

Bond dissociation enthalpy

{"substituent": "bromo", "molecule": "CC(=O)COC(=O)NCBr", "product": "CC(=O)CO[C]=O + [NH]CBr", "bond_dissociation_enthalpy_kj_per_mol": 431}
{"substituent": "cyano", "molecule": "CC(=O)COC(=O)NCC#N", "product": "CC(=O)CO[C]=O + N#CC[NH]", "bond_dissociation_enthalpy_kj_per_mol": 431}
{"substituent": "hydroxymethyl", "molecule": "CC(=O)COC(=O)NCCO", "product": "CC(=O)CO[C]=O + [NH]CCO", "bond_dissociation_enthalpy_kj_per_mol": 432}
{"substituent": "methyl", "molecule": "CCNC(=O)OCC(C)=O", "product": "CC[NH] + CC(=O)CO[C]=O", "bond_dissociation_enthalpy_kj_per_mol": 434}
{"substituent": "phenyl", "molecule": "CC(=O)COC(=O)NCc1ccccc1", "product": "CC(=O)CO[C]=O + [NH]Cc1ccccc1", "bond_dissociation_enthalpy_kj_per_mol": 436}
{"substituent": "tert-butyl", "molecule": "CC(=O)COC(=O)NCC(C)(C)C", "product": "CC(=O)CO[C]=O + CC(C)(C)C[NH]", "bond_dissociation_enthalpy_kj_per_mol": 437}
{"substituent": "methylthio", "molecule": "CSCNC(=O)OCC(C)=O", "product": "CSC[NH] + CC(=O)CO[C]=O", "bond_dissociation_enthalpy_kj_per_mol": 439}
{"substituent": "acetoxy", "molecule": "CC(=O)COC(=O)NCOC(C)=O", "product": "CC(=O)CO[C]=O + CC(=O)OC[NH]", "bond_dissociation_enthalpy_kj_per_mol": 442}

{"substituent": "tert-butyl", "molecule": "CC(=O)COC(=O)c1cccc(C(C)(C)C)c1", "product": "CC(=O)COC(=O)c1[c]c(C(C)(C)C)ccc1 + [H]", "bond_dissociation_enthalpy_kj_per_mol": 471}
{"substituent": "vinyl", "molecule": "C=Cc1cccc(C(=O)OCC(C)=O)c1", "product": "C=Cc1[c]c(C(=O)OCC(C)=O)ccc1 + [H]", "bond_dissociation_enthalpy_kj_per_mol": 473}
{"substituent": "methyl", "molecule": "CC(=O)COC(=O)c1cccc(C)c1", "product": "CC(=O)COC(=O)c1[c]c(C)ccc1 + [H]", "bond_dissociation_enthalpy_kj_per_mol": 475}
{"substituent": "H", "molecule": "CC(=O)COC(=O)c1ccccc1", "product": "CC(=O)COC(=O)c1[c]cccc1 + [H]", "bond_dissociation_enthalpy_kj_per_mol": 475}
{"substituent": "hydroxymethyl", "molecule": "CC(=O)COC(=O)c1cccc(CO)c1", "product": "CC(=O)COC(=O)c1[c]c(CO)ccc1 + [H]", "bond_dissociation_enthalpy_kj_per_mol": 476}
{"substituent": "mercapto", "molecule": "CC(=O)COC(=O)c1cccc(S)c1", "product": "CC(=O)COC(=O)c1[c]c(S)ccc1 + [H]", "bond_dissociation_enthalpy_kj_per_mol": 477}
{"substituent": "formyl", "molecule": "CC(=O)COC(=O)c1cccc(C=O)c1", "product": "CC(=O)COC(=O)c1[c]c(C=O)ccc1 + [H]", "bond_dissociation_enthalpy_kj_per_mol": 479}
{"substituent": "hydroxy", "molecule": "CC(=O)COC(=O)c1cccc(O)c1", "product": "CC(=O)COC(=O)c1[c]c(O)ccc1 + [H]", "bond_dissociation_enthalpy_kj_per_mol": 480}

Proton affinity

{"substituent": "cyano", "molecule": "N#CCC(=O)CO[N+](=O)[O-]", "product": "N#CCC(=[OH+])CO[N+](=O)[O-]", "proton_affinity_kj_per_mol": 738}
{"substituent": "nitro", "molecule": "O=C(CO[N+](=O)[O-])C[N+](=O)[O-]", "product": "O=[N+]([O-])CC(=[OH+])CO[N+](=O)[O-]", "proton_affinity_kj_per_mol": 761}
{"substituent": "ethynyl", "molecule": "C#CCC(=O)CO[N+](=O)[O-]", "product": "C#CCC(=[OH+])CO[N+](=O)[O-]", "proton_affinity_kj_per_mol": 787}
{"substituent": "H", "molecule": "CC(=O)CO[N+](=O)[O-]", "product": "CC(=[OH+])CO[N+](=O)[O-]", "proton_affinity_kj_per_mol": 788}
{"substituent": "hydroxy", "molecule": "O=C(CO)CO[N+](=O)[O-]", "product": "O=[N+]([O-])OCC(=[OH+])CO", "proton_affinity_kj_per_mol": 791}
{"substituent": "methylsulfonyl", "molecule": "CS(=O)(=O)CC(=O)CO[N+](=O)[O-]", "product": "CS(=O)(=O)CC(=[OH+])CO[N+](=O)[O-]", "proton_affinity_kj_per_mol": 792}
{"substituent": "methoxy", "molecule": "COCC(=O)CO[N+](=O)[O-]", "product": "COCC(=[OH+])CO[N+](=O)[O-]", "proton_affinity_kj_per_mol": 806}
{"substituent": "benzyl", "molecule": "O=C(CCc1ccccc1)CO[N+](=O)[O-]", "product": "O=[N+]([O-])OCC(=[OH+])CCc1ccccc1", "proton_affinity_kj_per_mol": 820}